## Reaction energies, calculated (gas phase, 298.15 K, ±2 kJ/mol)

reaction	type	reaction enthalpy (kJ/mol)	Gibbs energy of reaction (kJ/mol)
CP(C)CO[N+](=O)[O-] + water, O -> CP(C)CO + nitric acid, O[N+](=O)[O-]	hydrolysis of the nitrate	29	23
CP(C)CO[N+](=O)[O-] + chlorine, ClCl -> CP(C)C(Cl)O[N+](=O)[O-] + hydrogen chloride, Cl	chlorination of a saturated carbon	-118	-116
CP(C)CO[N+](=O)[O-] + chlorine, ClCl -> CP(CCl)CO[N+](=O)[O-] + hydrogen chloride, Cl	chlorination of a saturated carbon	-106	-103
CS(=O)(=O)CO[N+](=O)[O-] + chlorine, ClCl -> O=[N+]([O-])OCS(=O)(=O)CCl + hydrogen chloride, Cl	chlorination of a saturated carbon	-94	-91
CS(=O)(=O)CO[N+](=O)[O-] + water, O -> CS(=O)(=O)CO + nitric acid, O[N+](=O)[O-]	hydrolysis of the nitrate	-4	-9
CS(=O)(=O)CO[N+](=O)[O-] + chlorine, ClCl -> CS(=O)(=O)C(Cl)O[N+](=O)[O-] + hydrogen chloride, Cl	chlorination of a saturated carbon	-105	-103
Cc1ccc(CO[N+](=O)[O-])cc1 + nitric acid, O[N+](=O)[O-] -> Cc1ccc(CO[N+](=O)[O-])cc1[N+](=O)[O-] + water, O	nitration of the aromatic ring with nitric acid	-116	-106
Cc1ccc(CO[N+](=O)[O-])cc1 + methane, C -> methyl nitrate, CO[N+](=O)[O-] + Cc1ccc(C)cc1	exchange of groups with methane	18	7
Cc1ccc(CO[N+](=O)[O-])cc1 + chlorine, ClCl -> Cc1ccc(C(Cl)O[N+](=O)[O-])cc1 + hydrogen chloride, Cl	chlorination of a saturated carbon	-118	-117
Cc1ccc(CO[N+](=O)[O-])cc1 + chlorine, ClCl -> Cc1ccc(CO[N+](=O)[O-])cc1Cl + hydrogen chloride, Cl	chlorination of the aromatic ring	-125	-119
Cc1ccc(CO[N+](=O)[O-])cc1 + water, O -> Cc1ccc(CO)cc1 + nitric acid, O[N+](=O)[O-]	hydrolysis of the nitrate	26	18
Cc1ccc(CO[N+](=O)[O-])cc1 + chlorine, ClCl -> O=[N+]([O-])OCc1ccc(CCl)cc1 + hydrogen chloride, Cl	chlorination of a saturated carbon	-112	-108
Cc1ccc(CO[N+](=O)[O-])cc1 + chlorine, ClCl -> Cc1ccc(CO[N+](=O)[O-])c(Cl)c1 + hydrogen chloride, Cl	chlorination of the aromatic ring	-121	-118
Cc1ccc(CO[N+](=O)[O-])cc1 + nitric acid, O[N+](=O)[O-] -> Cc1ccc(CO[N+](=O)[O-])c([N+](=O)[O-])c1 + water, O	nitration of the aromatic ring with nitric acid	-118	-110
N#CCCO[N+](=O)[O-] + water, O -> NC(=O)CCO[N+](=O)[O-]	addition of water to the C≡N bond	-81	-35
N#CCCO[N+](=O)[O-] + methane, C -> CCC#N + methyl nitrate, CO[N+](=O)[O-]	exchange of groups with methane	8	0
N#CCCO[N+](=O)[O-] + water, O -> N#CCCO + nitric acid, O[N+](=O)[O-]	hydrolysis of the nitrate	13	7
N#CCCO[N+](=O)[O-] + chlorine, ClCl -> N#CC(Cl)CO[N+](=O)[O-] + hydrogen chloride, Cl	chlorination of a saturated carbon	-92	-90
N#CCCO[N+](=O)[O-] + methane, C -> acetonitrile, CC#N + ethyl nitrate, CCO[N+](=O)[O-]	exchange of groups with methane	-7	-12
N#CCCO[N+](=O)[O-] + chlorine, ClCl -> N#CCC(Cl)O[N+](=O)[O-] + hydrogen chloride, Cl	chlorination of a saturated carbon	-116	-114
N#CCO[N+](=O)[O-] + methane, C -> acetonitrile, CC#N + methyl nitrate, CO[N+](=O)[O-]	exchange of groups with methane	-21	-26
N#CCO[N+](=O)[O-] + water, O -> NC(=O)CO[N+](=O)[O-]	addition of water to the C≡N bond	-98	-51
N#CCO[N+](=O)[O-] + chlorine, ClCl -> N#CC(Cl)O[N+](=O)[O-] + hydrogen chloride, Cl	chlorination of a saturated carbon	-95	-94
N#CCO[N+](=O)[O-] + methane, C -> hydrogen cyanide, C#N + ethyl nitrate, CCO[N+](=O)[O-]	exchange of groups with methane	0	-2
N#CCO[N+](=O)[O-] + water, O -> N#CCO + nitric acid, O[N+](=O)[O-]	hydrolysis of the nitrate	8	2
NCO[N+](=O)[O-] + chlorine, ClCl -> NC(Cl)O[N+](=O)[O-] + hydrogen chloride, Cl	chlorination of a saturated carbon	-111	-110
NCO[N+](=O)[O-] + water, O -> NCO + nitric acid, O[N+](=O)[O-]	hydrolysis of the nitrate	31	24
O=[N+]([O-])OCB(O)O + water, O -> OCB(O)O + nitric acid, O[N+](=O)[O-]	hydrolysis of the nitrate	25	19
O=[N+]([O-])OCB(O)O + chlorine, ClCl -> O=[N+]([O-])OC(Cl)B(O)O + hydrogen chloride, Cl	chlorination of a saturated carbon	-118	-112
O=[N+]([O-])OCBr + chlorine, ClCl -> O=[N+]([O-])OC(Cl)Br + hydrogen chloride, Cl	chlorination of a saturated carbon	-97	-95
O=[N+]([O-])OCBr + water, O -> OCBr + nitric acid, O[N+](=O)[O-]	hydrolysis of the nitrate	6	0
O=[N+]([O-])OCBr + ammonia, N -> NCO[N+](=O)[O-] + hydrogen bromide, Br	exchange of bromine for amino	-23	-19
O=[N+]([O-])OCBr + hydrogen chloride, Cl -> O=[N+]([O-])OCCl + hydrogen bromide, Br	exchange of bromine for chlorine	6	6